Computed bonds broken and formed (isolated molecules, 298.15 K, bond dissociation enthalpies in kJ/mol, ±2 kJ/mol):

C=CC(c1ccccc1)C1CCC1 + hydrogen fluoride (F) -> fluorocyclobutane (FC1CCC1) + allylbenzene (C=CCc1ccccc1); broken C-C in C=CC(c1ccccc1)C1CCC1 286.8, F-H in hydrogen fluoride (F) 570.3; formed C-F in fluorocyclobutane (FC1CCC1) 488.4, C-H in allylbenzene (C=CCc1ccccc1) 327.5; ΔH 857.1 - 815.9 = 41.2 kJ/mol